Conformers (computed, gas phase, atoms numbered as in the SMILES, hydrogens last, ±0.4 kJ/mol)

NN[C@]12CCC[C@@H]1C[C@H](C(=O)O)CC2:

conformer: shape | energy above the lowest (kJ/mol)
1: H15-N1-N2-C3 -90°; N1-N2-C3-C4 -73°; C8-C9-C10-O11 -40°; C9-C10-O12-H28 177°; N2 on C3 axial; C4 on C3 equatorial; C6 on C7 equatorial; C10 on C9 equatorial | 0.0
2: H15-N1-N2-C3 30°; N1-N2-C3-C4 -66°; C8-C9-C10-O11 -113°; C9-C10-O12-H28 -179°; N2 on C3 axial; C4 on C3 equatorial; C6 on C7 equatorial; C10 on C9 equatorial | 0.2
3: H15-N1-N2-C3 90°; N1-N2-C3-C4 -61°; C8-C9-C10-O11 126°; C9-C10-O12-H28 -179°; N2 on C3 axial; C4 on C3 equatorial; C6 on C7 equatorial; C10 on C9 equatorial | 3.6
4: H15-N1-N2-C3 28°; N1-N2-C3-C4 -69°; C8-C9-C10-O11 -139°; C9-C10-O12-H28 178°; hydrogen bond N1-H···O11 2.28 Å | 10.0

NN[C@]12CCC[C@@H]1C[C@@H](C(=O)O)CC2:

1: H15-N1-N2-C3 30°; N1-N2-C3-C4 -65°; C8-C9-C10-O11 -8°; C9-C10-O12-H28 177°; N2 on C3 axial; C4 on C3 equatorial; C6 on C7 equatorial; C10 on C9 axial | 0.0
2: H15-N1-N2-C3 89°; N1-N2-C3-C4 -70°; C8-C9-C10-O11 129°; C9-C10-O12-H28 -178°; N2 on C3 axial; C4 on C3 equatorial; C6 on C7 equatorial; C10 on C9 axial | 1.6
3: H15-N1-N2-C3 -153°; N1-N2-C3-C4 -62°; C8-C9-C10-O11 131°; C9-C10-O12-H28 -178°; N2 on C3 axial; C4 on C3 equatorial; C6 on C7 equatorial; C10 on C9 axial | 1.8
4: H15-N1-N2-C3 -90°; N1-N2-C3-C4 -74°; C8-C9-C10-O11 -7°; C9-C10-O12-H28 178°; N2 on C3 axial; C4 on C3 equatorial; C6 on C7 equatorial; C10 on C9 axial | 3.5

O=C(Nc1cc2c([nH]1)CCC2)C1CCCCCC1:

1: O1-C2-N3-C4 -2°; C2-N3-C4-C5 -175°; O1-C2-C12-C13 88°; hydrogen bond N8-H···O1 2.02 Å | 0.0
2: O1-C2-N3-C4 -3°; C2-N3-C4-C5 -175°; O1-C2-C12-C13 82°; hydrogen bond N8-H···O1 2.01 Å | 1.2
3: O1-C2-N3-C4 0°; C2-N3-C4-C5 -180°; O1-C2-C12-C13 -157°; hydrogen bond N8-H···O1 2.00 Å | 3.4
4: O1-C2-N3-C4 0°; C2-N3-C4-C5 178°; O1-C2-C12-C13 -115°; hydrogen bond N8-H···O1 2.02 Å | 4.1
5: O1-C2-N3-C4 1°; C2-N3-C4-C5 179°; O1-C2-C12-C13 -56°; hydrogen bond N8-H···O1 2.01 Å | 12.0